# Proton affinities of NCCNC(=O)NCC(N)=O, calculated (isolated molecules, 298.15 K, machine-learned potential, ±2 kJ/mol)

ion formed	atom	proton affinity (kJ/mol)
NC(=O)CNC(=O)NCC[NH3+]	N	1000
NCCNC(=[OH+])NCC(N)=O	O	979